**Computed enthalpies of homolysis (gas phase, 298.15 K, ±0.5 kcal/mol)**

**FC(F)(F)c1cc2nn[nH]c2nn1**

bond,radicals formed,enthalpy of homolysis (kcal/mol)
C-F,[F] + F[C](F)c1cc2nn[nH]c2nn1,127.1
C-C,F[C](F)F + [c]1cc2nn[nH]c2nn1,105.4
C-H,FC(F)(F)c1[c]c2nn[nH]c2nn1 + [H],114.9
N-H,FC(F)(F)c1cc2c(nn1)[N]N=N2 + [H],113.3

**CC1CC(C(C)C)OC1=O**

bond,radicals formed,enthalpy of homolysis (kcal/mol)
C-C,[CH3] + CC(C)C1C[CH]C(=O)O1,85.5
C-C,CC1C[CH]OC1=O + C[CH]C,88.5
C-C,C[CH]C1CC(C)C(=O)O1 + [CH3],89.6
C-H,[CH2]C1CC(C(C)C)OC1=O + [H],102.3
C-H,C[C]1CC(C(C)C)OC1=O + [H],91.0
C-H,CC1[CH]C(C(C)C)OC1=O + [H],99.8
C-H,CC(C)[C]1CC(C)C(=O)O1 + [H],96.5
C-H,C[C](C)C1CC(C)C(=O)O1 + [H],97.9
C-H,[CH2]C(C)C1CC(C)C(=O)O1 + [H],102.1

**NCC(CCCO)C(N)=O**

bond,radicals formed,enthalpy of homolysis (kcal/mol)
C-N,[NH2] + [CH2]C(CCCO)C(N)=O,87.5
C-C,[CH2]N + NC(=O)[CH]CCCO,75.0
C-C,NC[CH]C(N)=O + [CH2]CCO,86.0
C-C,[CH2]C(CN)C(N)=O + [CH2]CO,90.7
C-C,[CH2]CC(CN)C(N)=O + [CH2]O,87.5
C-O,[CH2]CCC(CN)C(N)=O + [OH],95.7
C-C,NC[CH]CCCO + N[C]=O,85.8
C-N,NCC([C]=O)CCCO + [NH2],102.0
N-H,[NH]CC(CCCO)C(N)=O + [H],98.1
C-H,N[CH]C(CCCO)C(N)=O + [H],91.4
C-H,NC[C](CCCO)C(N)=O + [H],89.9
C-H,NCC([CH]CCO)C(N)=O + [H],97.4
C-H,NCC(C[CH]CO)C(N)=O + [H],97.0
C-H,NCC(CC[CH]O)C(N)=O + [H],90.0
O-H,NCC(CCC[O])C(N)=O + [H],105.5
N-H,[NH]C(=O)C(CN)CCCO + [H],114.9